# Proton affinities (calculated, gas phase, 298.15 K, ±0.6 kcal/mol)

## COC1CCC(N(C)C)O1

ion formed,atom,proton affinity (kcal/mol)
COC1CCC([NH+](C)C)O1,N,232.8

## C#Cc1cccc(S(=O)(=O)NCS(C)(=O)=O)c1

ion formed,atom,proton affinity (kcal/mol)
C#Cc1cccc(S(=O)(=[OH+])NCS(C)(=O)=O)c1,O,203.0
C#Cc1cccc(S(=O)(=O)NCS(C)(=O)=[OH+])c1,O,202.1